**Computed isomers (gas phase, 298.15 K)**

**C15H13N3O2 (±4 kJ/mol)**

| isomer | enthalpy above the lowest of these (kJ/mol) |
| --- | --- |
| NC(=O)[C@H](Nc1ccc2ccccc2c1)c1cnco1 | 0 |
| O=C(Oc1nnc2c(n1)C[C@H]1CC[C@@H]21)c1ccccc1 | 173 |
| CNCOC(=O)c1ccc(C#Cc2cnccn2)cc1 | 207 |

**C14H23N3O3S (±1.3 kJ/mol)**

| isomer | enthalpy above the lowest of these (kJ/mol) |
| --- | --- |
| CS(=O)(=O)[C@H]1C[C@H]2CCC[C@H]2[C@@H]1NCOCc1cc[nH]n1 | 0 |
| CS(=O)(=O)[C@H]1C[C@H]2CCC[C@H]2[C@H]1NCOCc1cc[nH]n1 | 18 |
| CS(=O)(=O)[C@H]1C[C@H]2CCC[C@@H]2[C@H]1NCOCc1cc[nH]n1 | 36 |
| CS(=O)(=O)[C@H]1C[C@@H]2CCC[C@H]2[C@H]1NCOCc1cc[nH]n1 | 39 |

**C8H9ClN2O4S (±3 kJ/mol)**

| isomer | enthalpy above the lowest of these (kJ/mol) |
| --- | --- |
| CC(=O)Nc1csc([C@H](Cl)[C@@H](O)C(=O)O)n1 | 0 |
| CNc1cc(C(=O)O)c(S(N)(=O)=O)cc1Cl | 62 |
| COC(=O)Sc1cc(CC[N+](=O)[O-])[nH]c1Cl | 361 |

**C12H14O2 (±1 kJ/mol)**

| isomer | enthalpy above the lowest of these (kJ/mol) |
| --- | --- |
| COC(=O)[C@H]1C[C@@H]1c1ccc(C)cc1 | 0 |
| COC(=O)[C@H]1C[C@H]1c1ccc(C)cc1 | 6 |

**C16H16FN3O3S (±4 kJ/mol)**

| isomer | enthalpy above the lowest of these (kJ/mol) |
| --- | --- |
| C#Cc1nc([C@H](C)F)[nH]c1O[C@H](N)S(=O)(=O)c1cccc2c1CC2 | 0 |
| C#C[C@H](NO)c1cc(N(C)c2cccc(S(N)(=O)=O)c2)ccc1F | 67 |

**C16H19NO (±1.2 kJ/mol)**

| isomer | enthalpy above the lowest of these (kJ/mol) |
| --- | --- |
| C=CO[C@H](/C=C/c1ccc(C#N)cc1)C(C)(C)C | 0 |
| C=CO[C@H](/C=C\c1ccc(C#N)cc1)C(C)(C)C | 10 |

**C11H19NO2S (±1 kJ/mol)**

| isomer | enthalpy above the lowest of these (kJ/mol) |
| --- | --- |
| CN(CC(=O)O)[C@H]1C[C@H]2CCC[C@@H]2CS1 | 0 |
| CN(CC(=O)O)[C@H]1C[C@@H]2CCC[C@H]2CS1 | 6 |
| CN(CC(=O)O)[C@H]1C[C@@H]2CCC[C@@H]2CS1 | 7 |
| CN(CC(=O)O)[C@H]1C[C@H]2CCC[C@H]2CS1 | 7 |

**C14H13NO3S (±1.2 kJ/mol)**

| isomer | enthalpy above the lowest of these (kJ/mol) |
| --- | --- |
| CSc1cocc1/C=N/c1cc(CO)ccc1C=O | 0 |
| CSc1cocc1/C=N\c1cc(CO)ccc1C=O | 14 |